Conformers of C#C[C@H]1C[C@@H](Cl)N[C@@](B(O)O)(C(C)C)S1, computed (gas phase, atoms numbered as in the SMILES, hydrogens last, from a machine-learned potential, ±0.1 kcal/mol)

conformer: shape | relative energy (kcal/mol)
1: N7-C8-B9-O10 -150°; C8-B9-O10-H22 4°; C8-B9-O11-H23 -1°; N7-C8-C12-C13 177°; C2 on C3 equatorial; Cl6 on C5 equatorial; B9 on C8 axial; C12 on C8 equatorial | 0.00
2: N7-C8-B9-O10 -155°; C8-B9-O10-H22 7°; C8-B9-O11-H23 2°; N7-C8-C12-C13 -72°; C2 on C3 equatorial; Cl6 on C5 equatorial; B9 on C8 axial; C12 on C8 equatorial | 0.51
3: N7-C8-B9-O10 -153°; C8-B9-O10-H22 13°; C8-B9-O11-H23 178°; N7-C8-C12-C13 -76° | 7.01
4: N7-C8-B9-O10 150°; C8-B9-O10-H22 173°; C8-B9-O11-H23 -178°; N7-C8-C12-C13 -66°; C2 on C3 equatorial; Cl6 on C5 equatorial; B9 on C8 axial; C12 on C8 equatorial | 8.93
5: N7-C8-B9-O10 50°; C8-B9-O10-H22 179°; C8-B9-O11-H23 -179°; N7-C8-C12-C13 60°; C2 on C3 equatorial; Cl6 on C5 equatorial; B9 on C8 axial; C12 on C8 equatorial | 9.39